**Computed isomers (isolated molecules, 298.15 K)**

C14H23N3O3S (±1.3 kJ/mol):

isomer	ΔH relative to the lowest isomer listed (kJ/mol)
N#C[C@]1(NN)CC[C@H]([C@H](O)[C@@H]2CCCSC2)C[C@@H]1C(=O)O	0
N#C[C@]1(NN)CC[C@H]([C@@H](O)[C@H]2CCCSC2)C[C@H]1C(=O)O	13
N#C[C@]1(NN)CC[C@H]([C@H](O)[C@@H]2CCCSC2)C[C@H]1C(=O)O	21

C12H14F3N5 (±4 kJ/mol):

isomer	ΔH relative to the lowest isomer listed (kJ/mol)
CCc1ccnc(C(F)(F)F)c1CCCc1nn[nH]n1	0
CN(C)c1ccc(N(C)c2c[nH]nn2)c(C(F)(F)F)c1	68

C8H12O4 (±2 kJ/mol):

isomer	ΔH relative to the lowest isomer listed (kJ/mol)
CCCC(=O)C(=O)CCC(=O)O	0
CCCC(=O)C(=O)COC(C)=O	46
CCCC(=O)C(=O)CC(=O)OC	53
CC(=O)CCC(=O)C(=O)CCO	74
CC(=O)CC(=O)C(=O)CCCO	85
CC(=O)OC/C=C/C(=O)CCO	85
COCC(=O)C(=O)CCC(C)=O	134
COCC(=O)/C=C\CC(=O)OC	155

C14H13N3O3 (±1.3 kJ/mol):

isomer	ΔH relative to the lowest isomer listed (kJ/mol)
CC(=O)ONc1ccc(/C(O)=N/c2cccnc2)cc1	0
CC(=O)ONc1ccc(/C(O)=N\c2cccnc2)cc1	5

C11H18 (±0.9 kJ/mol):

isomer	ΔH relative to the lowest isomer listed (kJ/mol)
C[C@H]1C=CCC[C@@H]1C1CCC1	0
C[C@H]1C=CCC[C@H]1C1CCC1	1

C9H13FO (±0.9 kJ/mol):

isomer	ΔH relative to the lowest isomer listed (kJ/mol)
C=CCC(=C)CO/C=C/CF	0
C=CCC(=C)CO/C=C\CF	2